# Computed conformers of C[S@](=O)CCN (isolated molecules, atoms numbered as in the SMILES, hydrogens last, machine-learned potential, ±0.1 kcal/mol)

{"conformer": "1", "shape": "C1-S2-C4-C5 169°; S2-C4-C5-N6 -80°; C4-C5-N6-H14 60°; hydrogen bond N6-H···O3 2.20 Å", "delta_e_kcal_per_mol": 0.00}
{"conformer": "2", "shape": "C1-S2-C4-C5 95°; S2-C4-C5-N6 -61°; C4-C5-N6-H14 -162°", "delta_e_kcal_per_mol": 0.30}
{"conformer": "3", "shape": "C1-S2-C4-C5 172°; S2-C4-C5-N6 -74°; C4-C5-N6-H14 -67°; hydrogen bond N6-H···O3 2.26 Å", "delta_e_kcal_per_mol": 0.54}
{"conformer": "4", "shape": "C1-S2-C4-C5 170°; S2-C4-C5-N6 67°; C4-C5-N6-H14 77°", "delta_e_kcal_per_mol": 1.24}
{"conformer": "5", "shape": "C1-S2-C4-C5 177°; S2-C4-C5-N6 -179°; C4-C5-N6-H14 70°", "delta_e_kcal_per_mol": 1.35}